# Enthalpies of homolysis, calculated (gas phase, 298.15 K, ±2 kJ/mol)

## C#CC1COC(=O)C1C1CO1

bond,radicals formed,enthalpy of homolysis (kJ/mol)
C-C,[C]#C + O=C1OC[CH]C1C1CO1,516
C-C,C#CC1[CH]C(=O)OC1 + [CH]1CO1,387
C-H,[C]#CC1COC(=O)C1C1CO1 + [H] (hydrogen atom),560
C-H,C#C[C]1COC(=O)C1C1CO1 + [H] (hydrogen atom),366
C-H,C#CC1[CH]OC(=O)C1C1CO1 + [H] (hydrogen atom),416
C-H,C#CC1COC(=O)[C]1C1CO1 + [H] (hydrogen atom),386
C-H,C#CC1COC(=O)C1[C]1CO1 + [H] (hydrogen atom),429
C-H,C#CC1COC(=O)C1C1[CH]O1 + [H] (hydrogen atom),437

## C#CC1COC(=O)C1C=C

bond,radicals formed,enthalpy of homolysis (kJ/mol)
C-C,[C]#C + C=CC1[CH]COC1=O,517
C-C,C#CC1[CH]C(=O)OC1 + [CH]=C (vinyl radical),407
C-H,[C]#CC1COC(=O)C1C=C + [H] (hydrogen atom),560
C-H,C#C[C]1COC(=O)C1C=C + [H] (hydrogen atom),368
C-H,C#CC1[CH]OC(=O)C1C=C + [H] (hydrogen atom),417
C-H,C#CC1COC(=O)[C]1C=C + [H] (hydrogen atom),342
C-H,C#CC1COC(=O)C1[C]=C + [H] (hydrogen atom),457
C-H,[CH]=CC1C(=O)OCC1C#C + [H] (hydrogen atom),466

## C#CC1COC(=O)C1CC(C)=O

bond,radicals formed,enthalpy of homolysis (kJ/mol)
C-C,[C]#C + CC(=O)CC1[CH]COC1=O,517
C-C,C#CC1[CH]C(=O)OC1 + [CH2]C(C)=O,347
C-C,C#CC1COC(=O)C1[CH2] + C[C]=O (acetyl radical),357
C-C,C#CC1COC(=O)C1C[C]=O + [CH3] (methyl radical),362
C-H,[C]#CC1COC(=O)C1CC(C)=O + [H] (hydrogen atom),559
C-H,C#C[C]1COC(=O)C1CC(C)=O + [H] (hydrogen atom),363
C-H,C#CC1[CH]OC(=O)C1CC(C)=O + [H] (hydrogen atom),411
C-H,C#CC1COC(=O)[C]1CC(C)=O + [H] (hydrogen atom),390
C-H,C#CC1COC(=O)C1[CH]C(C)=O + [H] (hydrogen atom),395
C-H,C#CC1COC(=O)C1CC([CH2])=O + [H] (hydrogen atom),404

## C#CC1COC(=O)C1S(C)(=O)=O

bond,radicals formed,enthalpy of homolysis (kJ/mol)
C-C,[C]#C + CS(=O)(=O)C1[CH]COC1=O,505
C-S,C#CC1[CH]C(=O)OC1 + C[S](=O)=O,277
C-S,C#CC1COC(=O)C1[S](=O)=O + [CH3] (methyl radical),315
C-H,[C]#CC1COC(=O)C1S(C)(=O)=O + [H] (hydrogen atom),561
C-H,C#C[C]1COC(=O)C1S(C)(=O)=O + [H] (hydrogen atom),365
C-H,C#CC1[CH]OC(=O)C1S(C)(=O)=O + [H] (hydrogen atom),419
C-H,C#CC1COC(=O)[C]1S(C)(=O)=O + [H] (hydrogen atom),418
C-H,C#CC1COC(=O)C1S([CH2])(=O)=O + [H] (hydrogen atom),438

## C#CCC1C(=O)OCC1P(C)C

bond,radicals formed,enthalpy of homolysis (kJ/mol)
C-C,[C]#C + [CH2]C1C(=O)OCC1P(C)C,526
C-C,C#C[CH2] + CP(C)C1[CH]C(=O)OC1,306
C-P,C#CCC1[CH]COC1=O + C[P]C,301
C-P,C#CCC1C(=O)OCC1[P]C + [CH3] (methyl radical),313
C-H,[C]#CCC1C(=O)OCC1P(C)C + [H] (hydrogen atom),557
C-H,C#C[CH]C1C(=O)OCC1P(C)C + [H] (hydrogen atom),375
C-H,C#CC[C]1C(=O)OCC1P(C)C + [H] (hydrogen atom),379
C-H,C#CCC1C(=O)O[CH]C1P(C)C + [H] (hydrogen atom),403
C-H,C#CCC1[C](P(C)C)COC1=O + [H] (hydrogen atom),393
C-H,C#CCC1C(=O)OCC1P([CH2])C + [H] (hydrogen atom),409

## C#CCC1COC(=O)C1CCl

bond,radicals formed,enthalpy of homolysis (kJ/mol)
C-C,[C]#C + [CH2]C1COC(=O)C1CCl,524
C-C,C#C[CH2] + O=C1OC[CH]C1CCl,329
C-C,C#CCC1[CH]C(=O)OC1 + [CH2]Cl,354
C-Cl,C#CCC1COC(=O)C1[CH2] + [Cl] (chlorine atom),354
C-H,[C]#CCC1COC(=O)C1CCl + [H] (hydrogen atom),559
C-H,C#C[CH]C1COC(=O)C1CCl + [H] (hydrogen atom),373
C-H,C#CC[C]1COC(=O)C1CCl + [H] (hydrogen atom),409
C-H,C#CCC1[CH]OC(=O)C1CCl + [H] (hydrogen atom),409
C-H,C#CCC1COC(=O)[C]1CCl + [H] (hydrogen atom),387
C-H,C#CCC1COC(=O)C1[CH]Cl + [H] (hydrogen atom),410